# Reaction thermochemistry (computed, gas phase, 298.15 K, ±0.4 to 1 kcal/mol)

reaction: type, heat of reaction (kcal/mol), Gibbs energy of reaction (kcal/mol)
CS(=O)(=O)c1cc(-c2ccc(F)cc2)[nH]n1 + O[N+](=O)[O-] ⇌ CS(=O)(=O)c1n[nH]c(-c2ccc(F)cc2)c1[N+](=O)[O-] + O: nitration of the aromatic ring with nitric acid, -20.6, -18.5
CS(=O)(=O)c1cc(-c2ccc(F)cc2)[nH]n1 + O[N+](=O)[O-] ⇌ CS(=O)(=O)c1cc(-c2ccc(F)cc2[N+](=O)[O-])[nH]n1 + O: nitration of the aromatic ring with nitric acid, -24.5, -22.6
O=C(O)c1ccc(Cc2ccccc2)nc1 + CN ⇌ CNC(=O)c1ccc(Cc2ccccc2)nc1 + O: condensation of the acid with methylamine, -5.9, -5.3
O=COCCCc1ccccc1 + O[N+](=O)[O-] ⇌ O=COCCCc1ccccc1[N+](=O)[O-] + O: nitration of the aromatic ring with nitric acid, -28.1, -26.3
O=COCCCc1ccccc1 + ClCl ⇌ O=COCCCc1cccc(Cl)c1 + Cl: chlorination of the aromatic ring, -29.6, -28.9
CN(C)c1ccc([Si](C)(C)C)cc1 + ClCl ⇌ CN(C)c1ccc([Si](C)(C)C)cc1Cl + Cl: chlorination of the aromatic ring, -27.7, -26.5
CN(C)c1ccc([Si](C)(C)C)cc1 + O[N+](=O)[O-] ⇌ CN(C)c1ccc([Si](C)(C)C)c([N+](=O)[O-])c1 + O: nitration of the aromatic ring with nitric acid, -31.9, -29.9
CC#Cc1cnn[nH]1 + O[N+](=O)[O-] ⇌ CC#Cc1[nH]nnc1[N+](=O)[O-] + O: nitration of the aromatic ring with nitric acid, -22.7, -21.5
CC#Cc1cnn[nH]1 + ClCl ⇌ ClCC#Cc1cnn[nH]1 + Cl: chlorination of a saturated carbon, -22.8, -22.1
CC(=O)CNC(=O)C(N)Br + C#N ⇌ CC(O)(C#N)CNC(=O)C(N)Br: addition of hydrogen cyanide to the carbonyl group, -10.2, 3.0
CC(=O)CNC(=O)C(N)Br + O ⇌ CC(O)(O)CNC(=O)C(N)Br: hydration of the carbonyl group, -6.0, 6.4
CC(O)(O)CCl ⇌ C=C(O)CCl + O: loss of water, 18.5, 6.9
CC(O)(O)CCl ⇌ CC(O)=CCl + O: loss of water, 14.0, 2.5
COC(=O)C1CCCC(C2CC2)C1 + C ⇌ CC1CCCC(C2CC2)C1 + COC=O: exchange of groups with methane, 8.9, 7.0
COC(=O)C1CCCC(C2CC2)C1 + ClCl ⇌ COC(=O)C1CCCC(C2(Cl)CC2)C1 + Cl: chlorination of a saturated carbon, -30.1, -29.1